Bonds broken and formed, calculated (gas phase, 298.15 K, bond dissociation enthalpies in kJ/mol, ±1.9 kJ/mol)

NCc1nnns1 + C → CN + Cc1nnns1: ΔH 18.4 kJ/mol
  broken: N-C in NCc1nnns1 319.7, C-H in C 438.0
  formed: N-C in CN 352.4, C-H in Cc1nnns1 386.9